Bond strengths (computed, gas phase, 298.15 K, from a machine-learned potential, ±0.5 kcal/mol)

CC(=O)OC1CC(=O)N(CN)C1:

bond,radicals formed,bond dissociation enthalpy (kcal/mol)
C-C,[CH3] (methyl radical) + NCN1CC(O[C]=O)CC1=O,94.8
C-O,C[C]=O (acetyl radical) + NCN1CC([O])CC1=O,100.7
C-O,CC([O])=O + NCN1C[CH]CC1=O,88.1
C-N,CC(=O)OC1C[N]C(=O)C1 + [CH2]N,90.6
C-N,[CH2]N1CC(OC(C)=O)CC1=O + [NH2] (amino radical),81.0
C-H,[CH2]C(=O)OC1CC(=O)N(CN)C1 + [H] (hydrogen atom),98.2
C-H,CC(=O)O[C]1CC(=O)N(CN)C1 + [H] (hydrogen atom),98.8
C-H,CC(=O)OC1[CH]C(=O)N(CN)C1 + [H] (hydrogen atom),96.8
C-H,CC(=O)OC1CC(=O)N([CH]N)C1 + [H] (hydrogen atom),92.3
N-H,CC(=O)OC1CC(=O)N(C[NH])C1 + [H] (hydrogen atom),101.5
C-H,CC(=O)OC1[CH]N(CN)C(=O)C1 + [H] (hydrogen atom),92.0

CC(=O)Nc1cnccc1C(C)C:

bond,radicals formed,bond dissociation enthalpy (kcal/mol)
C-C,[CH3] (methyl radical) + CC(C)c1ccncc1N[C]=O,88.8
C-N,C[C]=O (acetyl radical) + CC(C)c1ccncc1[NH],80.9
C-N,CC([NH])=O + CC(C)c1[c]cncc1,108.3
C-C,CC(=O)Nc1[c]ccnc1 + C[CH]C (isopropyl radical),100.3
C-C,C[CH]c1ccncc1NC(C)=O + [CH3] (methyl radical),77.6
C-H,[CH2]C(=O)Nc1cnccc1C(C)C + [H] (hydrogen atom),98.3
N-H,CC(=O)[N]c1cnccc1C(C)C + [H] (hydrogen atom),95.1
C-H,CC(=O)Nc1[c]nccc1C(C)C + [H] (hydrogen atom),106.6
C-H,CC(=O)Nc1cn[c]cc1C(C)C + [H] (hydrogen atom),108.1
C-H,CC(=O)Nc1cnc[c]c1C(C)C + [H] (hydrogen atom),112.4
C-H,C[C](C)c1ccncc1NC(C)=O + [H] (hydrogen atom),89.9
C-H,[CH2]C(C)c1ccncc1NC(C)=O + [H] (hydrogen atom),101.9

Cc1ccccc1 (toluene):

bond,radicals formed,bond dissociation enthalpy (kcal/mol)
C-C,[CH3] (methyl radical) + [c]1ccccc1 (phenyl radical),103.0
C-H,[CH2]c1ccccc1 (benzyl radical) + [H] (hydrogen atom),89.5
C-H,Cc1[c]cccc1 + [H] (hydrogen atom),112.4
C-H,Cc1c[c]ccc1 + [H] (hydrogen atom),112.4
C-H,Cc1cc[c]cc1 + [H] (hydrogen atom),112.9